## Computed bonds broken and formed (gas phase, 298.15 K, bond dissociation enthalpies in kcal/mol, ±0.5 kcal/mol)

NC(=O)C1CCN(C(N)=O)CC1 + ammonia, N -> NC(=O)C1CCN(N)CC1 + formamide, NC=O: ΔH 38.4 kcal/mol
  broken: N-C in NC(=O)C1CCN(C(N)=O)CC1 89.5, N-H in ammonia, N 107.2
  formed: N-N in NC(=O)C1CCN(N)CC1 64.5, C-H in formamide, NC=O 93.8

NC(=O)C1CCNCC1 + methane, C -> CN1CCC(C(N)=O)CC1 + hydrogen, [H][H]: ΔH 15.0 kcal/mol
  broken: N-H in NC(=O)C1CCNCC1 95.4, C-H in methane, C 104.7
  formed: N-C in CN1CCC(C(N)=O)CC1 81.0, H-H in hydrogen, [H][H] 104.1

NC(=O)N1CCC(C=O)CC1 + hydrogen fluoride, F -> O=CF + NC(=O)N1CCCCC1: ΔH -0.7 kcal/mol
  broken: C-C in NC(=O)N1CCC(C=O)CC1 82.4, F-H in hydrogen fluoride, F 136.3
  formed: C-F in O=CF 120.5, C-H in NC(=O)N1CCCCC1 98.9